Computed proton affinities (gas phase, 298.15 K, ±2 kJ/mol):

N#Cn1c(NN)cc(F)c1CN:

| ion formed | atom | proton affinity (kJ/mol) |
| --- | --- | --- |
| N#Cn1c(NN)cc(F)c1C[NH3+] | N | 927.1 |
| N#Cn1c(N[NH3+])cc(F)c1CN | N | 863.6 |
| [NH+]#Cn1c(NN)cc(F)c1CN | N | 851.0 |
| N#Cn1c([NH2+]N)cc(F)c1CN | N | 845.0 |

N#Cn1cc(Br)c(C(=O)Oc2nnon2)n1:

| ion formed | atom | proton affinity (kJ/mol) |
| --- | --- | --- |
| N#Cn1cc(Br)c(C(=O)Oc2nnon2)[nH+]1 | N | 774.0 |
| N#Cn1cc(Br)c(C(=O)Oc2nno[nH+]2)n1 | N | 766.8 |
| N#Cn1cc(Br)c(C(=O)Oc2non[nH+]2)n1 | N | 762.2 |
| N#Cn1cc(Br)c(C(=[OH+])Oc2nnon2)n1 | O | 752.9 |
| [NH+]#Cn1cc(Br)c(C(=O)Oc2nnon2)n1 | N | 732.7 |
| N#Cn1cc(Br)c(C(=O)Oc2n[nH+]on2)n1 | N | 705.9 |